# Calculated tautomeric equilibria (isolated molecules, 298.15 K, machine-learned potential, ±0.016 eV)

tautomer A: tautomer B; ΔH (A to B) (eV); ΔG (A to B) (eV)
- OC=C(O)C=CCCl: O=C(C=CCCl)CO; -0.311; -0.274
- O=CC(O)C=CCCl: O=C(C=CCCl)CO; -0.247; -0.256